Oxime formation with NO by substituent, calculated (gas phase, 298.15 K, ±0.03 eV)

substituent,molecule,product,reaction enthalpy (eV)
cyano,CSCC(=O)CC(O)C#N,CSCC(CC(O)C#N)=NO + O,-0.478
nitro,CSCC(=O)CC(O)[N+](=O)[O-],CSCC(CC(O)[N+](=O)[O-])=NO + O,-0.488
silyl,CSCC(=O)CC(O)[SiH3],CSCC(CC(O)[SiH3])=NO + O,-0.407
ethyl,CCC(O)CC(=O)CSC,CCC(O)CC(CSC)=NO + O,-0.392
4-nitrophenyl,CSCC(=O)CC(O)c1ccc([N+](=O)[O-])cc1,CSCC(CC(O)c1ccc([N+](=O)[O-])cc1)=NO + O,-0.457
H,CSCC(=O)CCO,CSCC(CCO)=NO + O,-0.405